## Isomers, computed (isolated molecules, 298.15 K)

### C13H22FNO4 (±0.3 kcal/mol)

isomer: enthalpy above the lowest of these (kcal/mol)
O=C[C@@H]1C[C@@H](N[C@@H]2OCCCCC[C@]2(O)F)C[C@H]1O: 0.0
O=C[C@@H]1C[C@@H](N[C@H]2OCCCCC[C@@]2(O)F)C[C@H]1O: 1.2
O=C[C@@H]1C[C@@H](N[C@@H]2OCCCCC[C@@]2(O)F)C[C@@H]1O: 2.5
O=C[C@@H]1C[C@@H](N[C@H]2OCCCCC[C@@]2(O)F)C[C@@H]1O: 4.8

### C7H11F3N2O (±0.2 kcal/mol)

NC(=O)[C@@H]1C[C@@H](C(F)(F)F)CCN1: 0.0
NC(=O)[C@@H]1C[C@H](C(F)(F)F)CCN1: 0.2

### C5H4BrF3 (±0.19 kcal/mol)

C=C(/C=C/Br)C(F)(F)F: 0.0
C=C(/C=C\Br)C(F)(F)F: 1.9

### C3H4F3NO3 (±0.5 kcal/mol)

O=C(COC(F)(F)F)NO: 0.0
O=[N+]([O-])C[C@@H](O)C(F)(F)F: 31.9
O=[N+]([O-])OCCC(F)(F)F: 56.0

### C6H6ClNO2 (±0.2 kcal/mol)

N#C[C@@H]1COC(=O)[C@H]1CCl: 0.0
N#C[C@@H]1COC(=O)[C@@H]1CCl: 0.8

### C12H21NOS (±0.2 kcal/mol)

C1C[C@@H]2C[C@@H]3CCOCC[C@H]3S[C@H]2CN1: 0.0
C1C[C@@H]2C[C@@H]3CCOCC[C@@H]3S[C@H]2CN1: 1.7
C1C[C@@H]2C[C@H]3CCOCC[C@@H]3S[C@H]2CN1: 3.6
C1C[C@@H]2C[C@@H]3CCOCC[C@@H]3S[C@@H]2CN1: 6.0

### C9H13ClO (±0.2 kcal/mol)

CC(=O)C[C@@H]1CCC=C[C@@H]1Cl: 0.0
CC(=O)C[C@@H]1CCC=C[C@H]1Cl: 0.8

### C8H10O3 (±0.2 kcal/mol)

C=C/C=C/[C@@H](C=O)OC(C)=O: 0.0
C=C/C=C\[C@@H](C=O)OC(C)=O: 1.2